**Computed conformers (isolated molecules, atoms numbered as in the SMILES, hydrogens last, ±0.1 kcal/mol)**

[SiH3]COCC1CC1

conformer: shape | ΔE (kcal/mol)
- 1: Si1-C2-O3-C4 179°; C2-O3-C4-C5 -179°; O3-C4-C5-C6 -83° | 0.00
- 2: Si1-C2-O3-C4 175°; C2-O3-C4-C5 68°; O3-C4-C5-C6 -94° | 0.41
- 3: Si1-C2-O3-C4 -180°; C2-O3-C4-C5 180°; O3-C4-C5-C6 -36° | 0.46
- 4: Si1-C2-O3-C4 175°; C2-O3-C4-C5 67°; O3-C4-C5-C6 143° | 0.71
- 5: Si1-C2-O3-C4 84°; C2-O3-C4-C5 -179°; O3-C4-C5-C6 154° | 1.67

19
[SiH3]COCC1CC1 conformer 1, 0.00 kcal/mol
Si 0.865 0.986 -3.153
C 0.423 -0.356 -1.913
O -0.023 0.273 -0.725
C -0.402 -0.668 0.262
C -0.884 0.055 1.475
C 0.123 0.549 2.470
C -0.753 -0.625 2.808
H 1.939 1.841 -2.617
H 1.334 0.339 -4.396
H -0.320 1.810 -3.451
H -0.358 -1.011 -2.323
H 1.295 -0.993 -1.710
H -1.186 -1.321 -0.141
H 0.458 -1.301 0.521
H -1.761 0.668 1.322
H -0.072 1.487 2.966
H 1.162 0.354 2.254
H -1.543 -0.482 3.528
H -0.296 -1.604 2.826

19
[SiH3]COCC1CC1 conformer 2, 0.41 kcal/mol
Si 2.495 -0.000 -2.134
C 0.888 0.134 -1.170
O 1.203 0.628 0.123
C 0.064 0.888 0.924
C -0.695 -0.342 1.328
C -1.862 -0.816 0.509
C -2.096 -0.158 1.838
H 3.414 -0.932 -1.456
H 2.191 -0.514 -3.485
H 3.133 1.324 -2.252
H 0.191 0.813 -1.681
H 0.394 -0.842 -1.113
H 0.448 1.399 1.806
H -0.613 1.575 0.397
H -0.097 -1.102 1.814
H -2.030 -1.879 0.433
H -2.109 -0.250 -0.377
H -2.423 -0.772 2.662
H -2.493 0.847 1.834

19
[SiH3]COCC1CC1 conformer 3, 0.46 kcal/mol
Si -2.047 -1.202 -1.968
C -0.272 -1.290 -1.354
O -0.109 -0.314 -0.342
C 1.205 -0.303 0.177
C 1.323 0.750 1.241
C 0.576 2.044 1.117
C 0.171 1.033 2.159
H -2.229 -2.218 -3.025
H -2.324 0.135 -2.524
H -2.977 -1.478 -0.858
H 0.429 -1.113 -2.180
H -0.052 -2.293 -0.964
H 1.915 -0.104 -0.635
H 1.440 -1.291 0.593
H 2.311 0.804 1.677
H 1.070 2.945 1.447
H -0.078 2.154 0.267
H 0.390 1.250 3.193
H -0.743 0.490 1.978

19
[SiH3]COCC1CC1 conformer 4, 0.71 kcal/mol
Si 2.037 2.402 -1.021
C 0.690 1.092 -1.074
O 0.015 1.118 0.172
C -1.107 0.252 0.215
C -0.759 -1.207 0.159
C -1.584 -2.158 0.982
C -0.170 -1.844 1.382
H 2.980 2.112 0.073
H 2.765 2.384 -2.307
H 1.440 3.735 -0.819
H -0.009 1.297 -1.896
H 1.132 0.107 -1.268
H -1.603 0.469 1.162
H -1.795 0.511 -0.600
H -0.419 -1.583 -0.796
H -1.792 -3.133 0.571
H -2.380 -1.737 1.578
H 0.577 -2.611 1.247
H -0.018 -1.205 2.239

COC(=O)c1nc(OC(=O)c2ccccc2)cc(C(C)=O)n1

- 1: C1-O2-C3-O4 0°; O2-C3-C5-N6 0°; N6-C7-O8-C9 -136°; C7-O8-C9-O10 4°; O8-C9-C11-C12 -2° | 0.00
- 2: C1-O2-C3-O4 0°; O2-C3-C5-N6 -173°; N6-C7-O8-C9 135°; C7-O8-C9-O10 -3°; O8-C9-C11-C12 180° | 0.20
- 3: C1-O2-C3-O4 0°; O2-C3-C5-N6 -9°; N6-C7-O8-C9 67°; C7-O8-C9-O10 12°; O8-C9-C11-C12 -177° | 0.32
- 4: C1-O2-C3-O4 0°; O2-C3-C5-N6 -176°; N6-C7-O8-C9 83°; C7-O8-C9-O10 6°; O8-C9-C11-C12 -176° | 0.69

COc1ccc([C@@H](O)/C=C/C(=O)CF)cc1

- 1: C1-O2-C3-C4 -180°; C5-C6-C7-O8 -56°; C6-C7-O8-H23 -46°; C6-C7-C9-C10 -118°; C9-C10-C11-O12 -1° | 0.00
- 2: C1-O2-C3-C4 0°; C5-C6-C7-O8 134°; C6-C7-O8-H23 -47°; C6-C7-C9-C10 111°; C9-C10-C11-O12 3° | 1.16
- 3: C1-O2-C3-C4 1°; C5-C6-C7-O8 127°; C6-C7-O8-H23 -48°; C6-C7-C9-C10 -120°; C9-C10-C11-O12 -2° | 1.18
- 4: C1-O2-C3-C4 0°; C5-C6-C7-O8 -29°; C6-C7-O8-H23 176°; C6-C7-C9-C10 114°; C9-C10-C11-O12 -4° | 1.25
- 5: C1-O2-C3-C4 0°; C5-C6-C7-O8 -54°; C6-C7-O8-H23 -47°; C6-C7-C9-C10 -119°; C9-C10-C11-O12 -168° | 1.26

CC(C)[C@@H](Cl)[C@@]12[C@@H](Br)[C@]1(C(C)C)[C@@](F)(N(C)CCl)C[C@@]2(Br)CO

- 1: C1-C2-C4-Cl5 49°; C2-C4-C6-C7 93°; C7-C9-C10-C11 -78°; C9-C13-N15-C16 -156°; C13-N15-C17-Cl18 87° | 0.00
- 2: C1-C2-C4-Cl5 47°; C2-C4-C6-C7 95°; C7-C9-C10-C11 -70°; C9-C13-N15-C16 -88°; C13-N15-C17-Cl18 70° | 1.36
- 3: C1-C2-C4-Cl5 80°; C2-C4-C6-C7 78°; C7-C9-C10-C11 -82°; C9-C13-N15-C16 68°; C13-N15-C17-Cl18 154° | 1.99
- 4: C1-C2-C4-Cl5 79°; C2-C4-C6-C7 81°; C7-C9-C10-C11 60°; C9-C13-N15-C16 -172°; C13-N15-C17-Cl18 -147° | 3.58
- 5: C1-C2-C4-Cl5 -60°; C2-C4-C6-C7 88°; C7-C9-C10-C11 -78°; C9-C13-N15-C16 73°; C13-N15-C17-Cl18 -70° | 4.36

CC(C)[C@@H](Cl)[C@@]12[C@@H](Br)[C@]1(C(C)C)[C@](F)(N(C)CCl)C[C@]2(Br)CO

- 1: C1-C2-C4-Cl5 -34°; C2-C4-C6-C7 88°; C7-C9-C10-C11 163°; C9-C13-N15-C16 177°; C13-N15-C17-Cl18 -76° | 0.00
- 2: C1-C2-C4-Cl5 175°; C2-C4-C6-C7 96°; C7-C9-C10-C11 165°; C9-C13-N15-C16 176°; C13-N15-C17-Cl18 -77° | 2.63
- 3: C1-C2-C4-Cl5 69°; C2-C4-C6-C7 75°; C7-C9-C10-C11 153°; C9-C13-N15-C16 -167°; C13-N15-C17-Cl18 -142° | 4.30
- 4: C1-C2-C4-Cl5 57°; C2-C4-C6-C7 94°; C7-C9-C10-C11 -76°; C9-C13-N15-C16 51°; C13-N15-C17-Cl18 124° | 5.14
- 5: C1-C2-C4-Cl5 174°; C2-C4-C6-C7 96°; C7-C9-C10-C11 157°; C9-C13-N15-C16 62°; C13-N15-C17-Cl18 -69° | 6.06

NS(=O)(=O)[C@@H]1NC[C@@H]2C[C@@H](NNCO)CC[C@@H]2N1

- 1: H19-N1-S2-O3 174°; N1-S2-C5-N6 -67°; C9-C10-N11-N12 -176°; C10-N11-N12-C13 43°; N11-N12-C13-O14 70°; S2 on C5 axial; C9 on C8 equatorial; C16 on C17 axial; C7 on C8 axial; N11 on C10 equatorial; N18 on C17 equatorial | 0.00
- 2: H19-N1-S2-O3 -63°; N1-S2-C5-N6 -47°; C9-C10-N11-N12 -169°; C10-N11-N12-C13 -153°; N11-N12-C13-O14 -59° | 1.33
- 3: H19-N1-S2-O3 178°; N1-S2-C5-N6 54°; C9-C10-N11-N12 -71°; C10-N11-N12-C13 152°; N11-N12-C13-O14 -177° | 3.06
- 4: H19-N1-S2-O3 -39°; N1-S2-C5-N6 -173°; C9-C10-N11-N12 -171°; C10-N11-N12-C13 -169°; N11-N12-C13-O14 -60° | 3.49
- 5: H19-N1-S2-O3 179°; N1-S2-C5-N6 54°; C9-C10-N11-N12 -177°; C10-N11-N12-C13 153°; N11-N12-C13-O14 -178° | 3.51